Computed weakest bonds (gas phase, 298.15 K, ±0.5 kcal/mol):

molecule          weakest bond  bond dissociation enthalpy (kcal/mol)
O=[N+]([O-])OCCS  N-O           40.8
CC(=O)OC=CCOO     O-O           45.1